# Calculated bonds broken and formed (gas phase, 298.15 K, bond dissociation enthalpies in kJ/mol, from a machine-learned potential, ±2 kJ/mol)

CC(C)(C)N1CCC(S)CC1 + methane (C) -> ethane (CC) + CC(C)N1CCC(S)CC1
Broken: C-C in CC(C)(C)N1CCC(S)CC1 338.9, C-H in methane (C) 438.0
Formed: C-C in ethane (CC) 376.5, C-H in CC(C)N1CCC(S)CC1 386.4
ΔH = 776.9 - 762.9 = 14.0 kJ/mol

C=CCC(Cl)Cc1ccco1 + methane (C) -> chloromethane (CCl) + C=CCCCc1ccco1
Broken: Cl-C in C=CCC(Cl)Cc1ccco1 357.2, C-H in methane (C) 438.0
Formed: Cl-C in chloromethane (CCl) 349.7, C-H in C=CCCCc1ccco1 418.7
ΔH = 795.2 - 768.4 = 26.8 kJ/mol